## Tautomeric equilibria (computed, isolated molecules, 298.15 K, ±0.4 kcal/mol)

tautomer A: tautomer B; ΔH (A to B) (kcal/mol); ΔG (A to B) (kcal/mol)
OC=CCCC(F)(F)F: O=CCCCC(F)(F)F; -8.8; -8.5
CC(C)CN=O: CC(C)C=NO; -15.2; -15.0
NCC=C(O)OCBr: NCCC(=O)OCBr; -19.8; -20.5